## Conformers, calculated (isolated molecules, atoms numbered as in the SMILES, hydrogens last, from a machine-learned potential, ±0.4 kJ/mol)

### NC[C@@H]1C[C@H](Cc2c(F)c(C(F)F)cc(F)c2CCO)N1

conformer: shape | energy above the lowest (kJ/mol)
- 1: H22-N1-C2-C3 60°; N1-C2-C3-C4 51°; C4-C5-C6-C7 -169°; C5-C6-C7-C8 -81°; C8-C10-C11-F12 156° | 0.0
- 2: H22-N1-C2-C3 -160°; N1-C2-C3-C4 60°; C4-C5-C6-C7 38°; C5-C6-C7-C8 61°; C8-C10-C11-F12 84°; hydrogen bond O20-H···N1 1.91 Å | 13.0
- 3: H22-N1-C2-C3 159°; N1-C2-C3-C4 51°; C4-C5-C6-C7 -172°; C5-C6-C7-C8 92°; C8-C10-C11-F12 78° | 18.5
- 4: H22-N1-C2-C3 175°; N1-C2-C3-C4 -70°; C4-C5-C6-C7 -56°; C5-C6-C7-C8 89°; C8-C10-C11-F12 82° | 20.5

### NC[C@@H]1C[C@@H](Cl)C[C@@H](O[C@@H]2CCc3n[nH]cc3C2)[C@@H]1OC(F)(F)F

- 1: H25-N1-C2-C3 -68°; N1-C2-C3-C4 -61°; C7-C8-O9-C10 -98°; C8-O9-C10-C11 -81°; C8-C19-O20-C21 131°; C2 on C3 axial; Cl6 on C5 equatorial; O9 on C8 equatorial; O20 on C19 equatorial | 0.0
- 2: H25-N1-C2-C3 -59°; N1-C2-C3-C4 -158°; C7-C8-O9-C10 -134°; C8-O9-C10-C11 -159°; C8-C19-O20-C21 134°; C2 on C3 axial; Cl6 on C5 equatorial; O9 on C8 equatorial; O20 on C19 equatorial | 3.8
- 3: H25-N1-C2-C3 -58°; N1-C2-C3-C4 -155°; C7-C8-O9-C10 -97°; C8-O9-C10-C11 -82°; C8-C19-O20-C21 130°; C2 on C3 axial; Cl6 on C5 equatorial; O9 on C8 equatorial; O20 on C19 equatorial | 4.0
- 4: H25-N1-C2-C3 69°; N1-C2-C3-C4 -143°; C7-C8-O9-C10 -129°; C8-O9-C10-C11 -160°; C8-C19-O20-C21 139°; C2 on C3 axial; Cl6 on C5 equatorial; O9 on C8 equatorial; O20 on C19 equatorial | 11.8
- 5: H25-N1-C2-C3 -166°; N1-C2-C3-C4 -171°; C7-C8-O9-C10 -109°; C8-O9-C10-C11 -168°; C8-C19-O20-C21 103° | 13.8